Bonds broken and formed (calculated, isolated molecules, 298.15 K, bond dissociation enthalpies in kJ/mol, machine-learned potential, ±2 kJ/mol):

CC(=O)CNCCl + C → CCNCCl + CC=O
Broken: C-C in CC(=O)CNCCl 327.9, C-H in C 438.0
Formed: C-C in CCNCCl 353.8, C-H in CC=O 372.9
ΔH = 765.9 - 726.7 = 39.2 kJ/mol

O=CN1C(=O)CC(=O)NC1=O + N → NC=O + O=C1CC(=O)NC(=O)N1
Broken: C-N in O=CN1C(=O)CC(=O)NC1=O 410.4, N-H in N 448.6
Formed: C-N in NC=O 416.0, N-H in O=C1CC(=O)NC(=O)N1 504.4
ΔH = 859.0 - 920.4 = -61.4 kJ/mol

OCc1nc(-c2ccccc2)co1 + O → OC(O)c1nc(-c2ccccc2)co1 + [H][H]
Broken: C-H in OCc1nc(-c2ccccc2)co1 341.2, O-H in O 496.4
Formed: C-O in OC(O)c1nc(-c2ccccc2)co1 347.1, H-H in [H][H] 435.4
ΔH = 837.6 - 782.5 = 55.1 kJ/mol